Conformers, calculated (gas phase, atoms numbered as in the SMILES, hydrogens last, from a machine-learned potential, ±0.1 kcal/mol)

**CC(C)C[Si](C)(C)[C@H]1C[C@H]2NCC[C@@H]2CCC[C@@H]1F**

conformer	shape	relative energy (kcal/mol)
1	C1-C2-C4-Si5 84°; C2-C4-Si5-C6 -155°; C4-Si5-C8-C9 -69°	0.00
2	C1-C2-C4-Si5 -69°; C2-C4-Si5-C6 -44°; C4-Si5-C8-C9 40°	0.06
3	C1-C2-C4-Si5 64°; C2-C4-Si5-C6 -84°; C4-Si5-C8-C9 -62°	0.20
4	C1-C2-C4-Si5 -172°; C2-C4-Si5-C6 29°; C4-Si5-C8-C9 158°	0.40
5	C1-C2-C4-Si5 169°; C2-C4-Si5-C6 66°; C4-Si5-C8-C9 74°	0.54

**C#Cc1cccc(N(C)c2cnno2)c1C(N)=O**

conformer	shape	relative energy (kcal/mol)
1	C6-C7-N8-C9 87°; C7-N8-C10-C11 -156°; C7-C15-C16-N17 -114°; C15-C16-N17-H27 175°	0.00
2	C6-C7-N8-C9 -96°; C7-N8-C10-C11 -158°; C7-C15-C16-N17 100°; C15-C16-N17-H27 178°	0.91
3	C6-C7-N8-C9 83°; C7-N8-C10-C11 17°; C7-C15-C16-N17 -132°; C15-C16-N17-H27 -174°	0.93
4	C6-C7-N8-C9 -92°; C7-N8-C10-C11 16°; C7-C15-C16-N17 107°; C15-C16-N17-H27 11°	1.08